Computed enthalpies of homolysis of c1ccc(CCPc2ccccc2)cc1 (gas phase, 298.15 K, machine-learned potential, ±0.03 eV)

bond  radicals formed                                  enthalpy of homolysis (eV)
C-P   [CH2]Cc1ccccc1 + [PH]c1ccccc1                    2.994
C-C   [CH2]c1ccccc1 (benzyl radical) + [CH2]Pc1ccccc1  3.206
P-H   c1ccc(CC[P]c2ccccc2)cc1 + [H] (hydrogen atom)    3.379
C-P   [PH]CCc1ccccc1 + [c]1ccccc1 (phenyl radical)     3.722
C-H   [CH](CPc1ccccc1)c1ccccc1 + [H] (hydrogen atom)   3.735
C-H   [CH](Cc1ccccc1)Pc1ccccc1 + [H] (hydrogen atom)   4.138
C-C   [c]1ccccc1 (phenyl radical) + [CH2]CPc1ccccc1    4.406
C-H   [c]1ccccc1PCCc1ccccc1 + [H] (hydrogen atom)      4.840
C-H   [c]1cccc(PCCc2ccccc2)c1 + [H] (hydrogen atom)    4.863
C-H   [c]1cccc(CCPc2ccccc2)c1 + [H] (hydrogen atom)    4.874
C-H   [c]1ccc(PCCc2ccccc2)cc1 + [H] (hydrogen atom)    4.881
C-H   [c]1ccccc1CCPc1ccccc1 + [H] (hydrogen atom)      4.887
C-H   [c]1ccc(CCPc2ccccc2)cc1 + [H] (hydrogen atom)    4.891